## Computed conformers (isolated molecules, atoms numbered as in the SMILES, hydrogens last, machine-learned potential, ±0.004 eV)

### N[C@H]1O[C@H]1O[C@@H]1NC[C@]2(OCC(=O)O)C[C@@H]2O1

conformer	shape	ΔE (eV)
1	H18-N1-C2-O3 78°; O3-C4-O5-C6 -64°; C4-O5-C6-N7 80°; C8-C9-O10-C11 79°; C9-O10-C11-C12 98°; hydrogen bond N7-H···O3 2.21 Å	0.000
2	H18-N1-C2-O3 77°; O3-C4-O5-C6 -76°; C4-O5-C6-N7 -73°; C8-C9-O10-C11 -84°; C9-O10-C11-C12 89°	0.013
3	H18-N1-C2-O3 -47°; O3-C4-O5-C6 -84°; C4-O5-C6-N7 60°; C8-C9-O10-C11 62°; C9-O10-C11-C12 172°; hydrogen bond O14-H···O10 1.92 Å	0.066
4	H18-N1-C2-O3 -47°; O3-C4-O5-C6 -77°; C4-O5-C6-N7 -74°; C8-C9-O10-C11 -66°; C9-O10-C11-C12 -71°	0.077
5	H18-N1-C2-O3 83°; O3-C4-O5-C6 179°; C4-O5-C6-N7 -50°; C8-C9-O10-C11 -82°; C9-O10-C11-C12 90°	0.093

### C[C@@H]1CC[C@H](Cc2ccccc2)CC1

conformer	shape	ΔE (eV)
1	C4-C5-C6-C7 173°; C5-C6-C7-C8 105°; C1 on C2 equatorial; C6 on C5 axial	0.000
2	C4-C5-C6-C7 -65°; C5-C6-C7-C8 -91°; C1 on C2 equatorial; C6 on C5 axial	0.150
3	C4-C5-C6-C7 67°; C5-C6-C7-C8 -105°	0.203
4	C4-C5-C6-C7 67°; C5-C6-C7-C8 69°	0.221
5	C4-C5-C6-C7 58°; C5-C6-C7-C8 -102°	0.223

### C[C@@H]1CC[C@@H](Cc2ccccc2)CC1

conformer	shape	ΔE (eV)
1	C4-C5-C6-C7 -64°; C5-C6-C7-C8 -73°; C1 on C2 equatorial; C6 on C5 equatorial	0.000
2	C4-C5-C6-C7 63°; C5-C6-C7-C8 -89°; C1 on C2 equatorial; C6 on C5 equatorial	0.029
3	C4-C5-C6-C7 -65°; C5-C6-C7-C8 107°	0.283
4	C4-C5-C6-C7 -59°; C5-C6-C7-C8 -76°	0.287
5	C4-C5-C6-C7 62°; C5-C6-C7-C8 90°; C1 on C2 axial; C6 on C5 axial	0.297